## Vibrations (calculated, gas phase, harmonic)

### CC(C)(C)[C@H]1C[N@]1CC#N, C8H14N2

Harmonic vibrations (cm^-1): 53, 72, 120, 158, 207, 230, 271, 278, 303, 320, 342, 353, 391, 404, 486, 508, 625, 726, 808, 858, 904, 908, 952, 955, 963, 993, 1019, 1053, 1069, 1096, 1117, 1138, 1203, 1251, 1262, 1280, 1301, 1326, 1362, 1397, 1400, 1420, 1446, 1479, 1486, 1493, 1496, 1508, 1512, 1520, 1531, 2284, 3023, 3026, 3035, 3068, 3098, 3099, 3104, 3105, 3106, 3110, 3114, 3121, 3124, 3221
Zero-point energy: 131.5 kcal/mol
Entropy at 298.15 K (vibrations below 60 cm^-1 counted as 60): 429.6 J/(mol K)
Rotational constants (GHz): 2.422, 0.792, 0.765

### CC(C)(C)[C@H]1C[N@]1[Si](C)(C)C, C9H21NSi

Harmonic vibrations (cm^-1): 27, 57, 80, 114, 137, 154, 163, 173, 182, 202, 218, 228, 257, 269, 280, 300, 327, 333, 369, 397, 463, 505, 615, 672, 685, 698, 708, 727, 760, 774, 856, 862, 864, 875, 910, 951, 955, 962, 1000, 1018, 1047, 1070, 1105, 1126, 1180, 1247, 1260, 1278, 1286, 1288, 1294, 1325, 1395, 1397, 1416, 1440, 1456, 1459, 1460, 1467, 1470, 1477, 1485, 1492, 1496, 1507, 1511, 1525, 1530, 3020, 3023, 3024, 3028, 3029, 3033, 3067, 3094, 3096, 3099, 3102, 3105, 3106, 3107, 3108, 3110, 3111, 3116, 3119, 3120, 3190
Zero-point energy: 177.9 kcal/mol
Entropy at 298.15 K (vibrations below 60 cm^-1 counted as 60): 517.4 J/(mol K)
Rotational constants (GHz): 1.594, 0.551, 0.527

### CC(C)(C)[N@]1C[C@H]1C(=O)O, C7H13NO2

Harmonic vibrations (cm^-1): 22, 95, 112, 177, 215, 265, 270, 288, 310, 318, 377, 390, 446, 497, 552, 623, 686, 777, 800, 826, 855, 932, 937, 948, 962, 997, 1024, 1050, 1059, 1095, 1127, 1163, 1220, 1249, 1267, 1281, 1292, 1383, 1406, 1406, 1430, 1438, 1484, 1489, 1492, 1506, 1510, 1522, 1528, 1847, 3035, 3038, 3045, 3113, 3114, 3121, 3122, 3124, 3129, 3132, 3196, 3224, 3559
Zero-point energy: 124.2 kcal/mol
Entropy at 298.15 K (vibrations below 60 cm^-1 counted as 60): 420.1 J/(mol K)
Rotational constants (GHz): 2.512, 0.804, 0.785

### CC(C)(C)[N@]1C[C@@H]1C(F)(F)F, C7H12F3N

Harmonic vibrations (cm^-1): 72, 74, 137, 186, 217, 238, 272, 289, 301, 311, 353, 378, 407, 427, 487, 527, 549, 606, 651, 697, 792, 837, 936, 941, 964, 966, 983, 1039, 1054, 1058, 1103, 1134, 1160, 1177, 1188, 1236, 1269, 1284, 1301, 1368, 1401, 1406, 1430, 1445, 1483, 1493, 1494, 1505, 1517, 1528, 1528, 3035, 3042, 3049, 3110, 3115, 3118, 3122, 3130, 3132, 3155, 3156, 3208
Zero-point energy: 118.0 kcal/mol
Entropy at 298.15 K (vibrations below 60 cm^-1 counted as 60): 430.5 J/(mol K)
Rotational constants (GHz): 1.944, 0.777, 0.722